Computed positions (Å), relaxed molecules. Atoms in the order of the SMILES, hydrogens last

**C=CCC(=C=O)CC(=C)C**

22
C=CCC(=C=O)CC(=C)C
C 2.032 1.212 -1.743
C 1.133 1.854 -1.000
C 0.725 1.428 0.380
C -0.729 1.011 0.425
C -1.588 1.688 1.152
O -2.353 2.287 1.796
C -1.180 -0.203 -0.358
C -0.519 -1.467 0.133
C 0.324 -2.149 -0.644
C -0.851 -1.890 1.531
H 2.291 1.552 -2.734
H 2.533 0.327 -1.369
H 0.632 2.731 -1.397
H 0.896 2.242 1.086
H 1.347 0.586 0.696
H -0.941 -0.055 -1.412
H -2.265 -0.306 -0.279
H 0.553 -1.817 -1.647
H 0.797 -3.058 -0.296
H -0.585 -1.109 2.244
H -1.925 -2.061 1.635
H -0.328 -2.805 1.804

**C=CCN/C=C/C1CCC1**

25
C=CCN/C=C/C1CCC1
C -0.383 -2.436 -4.152
C -0.380 -1.187 -3.690
C -0.101 -0.829 -2.265
N -1.238 -0.135 -1.697
C -1.171 0.275 -0.371
C -0.080 0.309 0.406
C -0.091 0.857 1.788
C 0.522 0.022 2.941
C 1.032 1.338 3.567
C 0.904 1.983 2.171
H -0.173 -3.274 -3.503
H -0.590 -2.649 -5.191
H -0.601 -0.360 -4.354
H 0.756 -0.153 -2.219
H 0.164 -1.728 -1.693
H -2.119 -0.558 -1.941
H -2.117 0.636 0.018
H 0.871 -0.057 0.034
H -1.104 1.163 2.061
H 1.352 -0.580 2.567
H -0.146 -0.611 3.522
H 2.009 1.334 4.044
H 0.299 1.751 4.259
H 0.559 3.012 2.100
H 1.828 1.876 1.603

C5=C6 E: N4 and C7 on opposite sides